## Computed reaction enthalpies from bond strengths (isolated molecules, 298.15 K, bond dissociation enthalpies in kJ/mol, ±2 kJ/mol)

COCC(C)COC + hydrogen sulfide (S) -> methanethiol (CS) + COCCCOC: ΔH 25 kJ/mol
  broken: C-C in COCC(C)COC 381, S-H in hydrogen sulfide (S) 380
  formed: C-S in methanethiol (CS) 311, C-H in COCCCOC 425

C#Cc1cccc(C2CC2)n1 + hydrogen fluoride (F) -> Fc1cccc(C2CC2)n1 + acetylene (C#C): ΔH 48 kJ/mol
  broken: C-C in C#Cc1cccc(C2CC2)n1 564, F-H in hydrogen fluoride (F) 570
  formed: C-F in Fc1cccc(C2CC2)n1 529, C-H in acetylene (C#C) 557